Proton affinities (calculated, gas phase, 298.15 K, machine-learned potential, ±0.6 kcal/mol)

CC(=O)OC(COC(F)(F)F)S(C)=O:

ion formed: atom | proton affinity (kcal/mol)
CC(=O)OC(COC(F)(F)F)S(C)=[OH+]: O | 215.0

CC(=O)OC(COc1ccccc1)C(C)=O:

CC(=O)C(COc1ccccc1)OC(C)=[OH+]: O | 207.0
CC(=O)OC(C[OH+]c1ccccc1)C(C)=O: O | 205.8
CC(=O)[OH+]C(COc1ccccc1)C(C)=O: O | 191.7

CC(=O)OC(COc1ccccc1)C(C)C:

CC(=[OH+])OC(COc1ccccc1)C(C)C: O | 211.9
CC(=O)[OH+]C(COc1ccccc1)C(C)C: O | 191.7